Computed isomers (isolated molecules, 298.15 K)

C14H22N2 (±1.1 kJ/mol):

| isomer | ΔH relative to the lowest isomer listed (kJ/mol) |
| --- | --- |
| c1cnn(C[C@H]2CCC[C@@H]3CCC[C@@H]3C2)c1 | 4.3 |
| c1cnn(C[C@H]2CCC[C@@H]3CCC[C@H]3C2)c1 | 3.4 |
| c1cnn(C[C@H]2CCC[C@H]3CCC[C@@H]3C2)c1 | 2.9 |
| c1cnn(C[C@H]2CCC[C@H]3CCC[C@H]3C2)c1 | 0.0 |

C8H8F3N3O4S (±1.2 kJ/mol):

| isomer | ΔH relative to the lowest isomer listed (kJ/mol) |
| --- | --- |
| O=C(O)[C@H](/C=N/OCCO)C(F)(F)c1snnc1F | 10.2 |
| O=C(O)[C@H](/C=N\OCCO)C(F)(F)c1snnc1F | 0.0 |

C8H15NO3Si (±2 kJ/mol):

| isomer | ΔH relative to the lowest isomer listed (kJ/mol) |
| --- | --- |
| C[Si](C)(C)[C@H](O)/C=C/C(=O)C(N)=O | 0.0 |
| COC(=O)[C@](O)(C#N)C[Si](C)(C)C | 0.6 |

C11H15F3N4O5Si (±1.4 kJ/mol):

| isomer | ΔH relative to the lowest isomer listed (kJ/mol) |
| --- | --- |
| C[Si](C)(C)NC(=O)/C(=C/NO)c1onnc1C(=O)COC(F)(F)F | 23.8 |
| C[Si](C)(C)NC(=O)/C(=C\NO)c1onnc1C(=O)COC(F)(F)F | 0.0 |

C4H5NO3 (±1.5 kJ/mol):

| isomer | ΔH relative to the lowest isomer listed (kJ/mol) |
| --- | --- |
| NCC(=C=O)C(=O)O | 0.0 |
| CCC(=C=O)[N+](=O)[O-] | 326.8 |

C5H16O2Si2 (±1.7 kJ/mol):

| isomer | ΔH relative to the lowest isomer listed (kJ/mol) |
| --- | --- |
| C[Si](C)(C)[SiH2]OCCO | 0.0 |
| COCO[SiH2][Si](C)(C)C | 21.1 |